**Conformers of O=C(O)C/C=C(\O)C1CC1, calculated (gas phase, atoms numbered as in the SMILES, hydrogens last, ±0.1 kcal/mol)**

conformer: shape | ΔE (kcal/mol)
1: O1-C2-O3-H11 1°; O1-C2-C4-C5 -70°; C2-C4-C5-C6 67°; C5-C6-O7-H15 -25°; C5-C6-C8-C9 -148°; hydrogen bond O7-H···O1 1.84 Å | 0.00
2: O1-C2-O3-H11 -1°; O1-C2-C4-C5 72°; C2-C4-C5-C6 -68°; C5-C6-O7-H15 24°; C5-C6-C8-C9 21°; hydrogen bond O7-H···O1 1.87 Å | 1.67